**Enthalpies of homolysis, calculated (isolated molecules, 298.15 K, ±0.5 kcal/mol)**

**Cc1cnc(F)nc1**

| bond | radicals formed | enthalpy of homolysis (kcal/mol) |
| --- | --- | --- |
| C-F | Cc1cn[c]nc1 + [F] (fluorine atom) | 129.5 |
| C-H | Cc1[c]nc(F)nc1 + [H] (hydrogen atom) | 107.5 |
| C-C | [CH3] (methyl radical) + Fc1nc[c]cn1 | 106.9 |
| C-H | [CH2]c1cnc(F)nc1 + [H] (hydrogen atom) | 91.0 |

**Cc1cnc(O)nc1**

| bond | radicals formed | enthalpy of homolysis (kcal/mol) |
| --- | --- | --- |
| C-O | Cc1cn[c]nc1 + [OH] (hydroxyl radical) | 117.7 |
| C-H | Cc1[c]nc(O)nc1 + [H] (hydrogen atom) | 106.4 |
| C-C | [CH3] (methyl radical) + Oc1nc[c]cn1 | 106.4 |
| O-H | Cc1cnc([O])nc1 + [H] (hydrogen atom) | 101.1 |
| C-H | [CH2]c1cnc(O)nc1 + [H] (hydrogen atom) | 90.5 |

**Cc1cncnc1**

| bond | radicals formed | enthalpy of homolysis (kcal/mol) |
| --- | --- | --- |
| C-H | Cc1cn[c]nc1 + [H] (hydrogen atom) | 109.1 |
| C-H | Cc1[c]ncnc1 + [H] (hydrogen atom) | 106.0 |
| C-C | [CH3] (methyl radical) + [c]1cncnc1 | 105.1 |
| C-H | [CH2]c1cncnc1 + [H] (hydrogen atom) | 90.4 |